**(CdCl2)5 clusters (machine-learned potential, ±0.5 kcal/mol), computed**

isomer  shape  neighbours per atom  relative energy (kcal/mol)
A       long   2.8                  0
B       long   2.7                  3
C       long   2.7                  4
D       long   2.4                  5

Isomer A (Å):
Cl (3.82, 0.49, 0.78); Cl (0.27, 0.24, 1.33); Cd (-3.26, 1.03, -3.06); Cl (1.23, 1.20, -2.17); Cl (2.85, -2.73, 3.21); Cd (-0.59, 3.00, -1.80); Cl (1.24, -2.35, -0.78); Cd (1.93, 1.84, 0.23); Cl (-5.51, 1.15, -3.52); Cl (-1.79, -1.00, -3.13); Cd (-0.42, -0.57, -1.13); Cl (-1.86, 3.10, -3.81); Cd (2.27, -1.53, 1.34); Cl (-2.21, 1.42, -0.66); Cl (0.84, 4.02, -0.07)

Neighbours:
Cd: 4 with 4 Cl, 1 with 5 Cl
Cl: 5 with 2 Cd, 3 with 3 Cd, 2 with 1 Cd

Isomer B (Å):
15
Cd5Cl10
Cd     -1.484      4.176     -1.540
Cd      2.223     -4.683      0.598
Cl      1.551      0.351      1.569
Cl     -1.887      3.513      0.913
Cl     -1.623      6.386     -2.167
Cl      3.312     -2.609     -0.098
Cl      2.851     -6.822      1.095
Cl     -2.357      2.326     -3.095
Cl      0.725      2.743     -1.374
Cd      1.053     -1.462     -0.163
Cl     -1.430     -0.217     -0.243
Cl      1.053     -0.906     -2.662
Cd     -0.240      1.781      0.855
Cd     -0.629      0.793     -2.470
Cl     -0.003     -3.589      0.571

Neighbours:
Cd: 3 with 4 Cl, 1 with 3 Cl, 1 with 5 Cl
Cl: 6 with 2 Cd, 2 with 1 Cd, 2 with 3 Cd

Isomer C (Å):
atom,x,y,z
Cl,2.303,1.514,-3.161
Cl,0.398,1.072,0.006
Cl,-0.082,-2.206,2.145
Cd,-2.562,-1.488,2.308
Cd,0.106,0.712,-2.626
Cd,3.203,1.219,-0.790
Cl,-3.813,-2.564,3.915
Cd,-2.280,0.958,-0.138
Cl,-2.709,-1.478,-0.231
Cl,4.279,2.997,0.182
Cd,0.732,-1.564,-0.000
Cl,-2.110,1.770,-2.445
Cl,-2.712,1.121,2.206
Cl,0.067,-1.737,-2.390
Cl,3.171,-1.194,-0.343

Neighbours:
Cd: 5 with 4 Cl
Cl: 7 with 2 Cd, 2 with 1 Cd, 1 with 4 Cd


**(CdO)8 clusters (±0.05 eV)**

| isomer | shape | neighbours per atom | relative energy (eV) |
| --- | --- | --- | --- |
| A | compact | 3.0 | 0.0 |
| B | compact | 3.0 | 0.2 |
| C | long | 3.5 | 0.6 |
| D | compact | 2.8 | 0.6 |
| E | compact | 3.0 | 0.8 |
| F | compact | 2.6 | 0.9 |
| G | compact | 3.4 | 0.9 |

Isomer A (Å):
atom,x,y,z
Cd,2.393,0.182,-0.872
O,2.073,2.166,-0.477
Cd,0.123,2.677,-0.115
O,-1.857,2.296,0.248
Cd,-2.417,0.339,0.016
O,-2.078,-1.661,-0.267
Cd,-0.149,-2.157,-0.743
O,1.851,-1.790,-0.991
O,3.176,-0.148,1.333
Cd,2.202,1.590,1.811
O,0.555,2.740,2.209
Cd,-1.194,1.699,2.437
O,-2.382,0.032,2.358
Cd,-1.389,-1.722,1.993
O,0.238,-2.857,1.482
Cd,2.007,-1.830,1.367

Neighbours:
Cd: 8 with 3 O
O: 8 with 3 Cd

Isomer B (Å):
O -1.546 0.631 2.039
Cd -1.886 2.388 1.010
Cd 0.455 0.152 2.480
O -3.178 2.987 -0.545
Cd -1.473 -0.961 0.450
O -2.116 -0.525 -1.462
O 2.193 0.772 1.466
O 0.294 -1.742 1.293
Cd 1.754 -0.895 0.036
Cd 1.383 2.095 0.038
Cd -3.218 1.248 -1.731
O -0.171 3.454 0.019
Cd -0.379 0.525 -2.434
O -1.669 2.032 -3.146
O 1.477 0.484 -1.530
Cd -1.355 3.547 -1.719

Neighbours:
Cd: 8 with 3 O
O: 8 with 3 Cd

Isomer C (Å):
16
Cd8O8
Cd      0.014      0.037      0.086
O      -0.152     -0.143      2.184
Cd     -0.124     -0.132      4.255
O      -0.057     -0.084      6.383
O      -0.070      2.208      0.026
Cd     -0.123      2.259      2.156
O      -0.141      2.270      4.228
Cd      0.037      2.086      6.325
O       2.186     -0.067      0.013
Cd      2.250     -0.131      2.141
O       2.279     -0.155      4.211
Cd      2.114      0.010      6.311
Cd      2.101      2.104      0.087
O       2.275      2.273      2.185
Cd      2.260      2.247      4.256
O       2.208      2.180      6.385

Neighbours:
Cd: 4 with 3 O, 4 with 4 O
O: 4 with 4 Cd, 4 with 3 Cd


**(InP)6 clusters (±0.05 eV)**

isomer  shape    neighbours per atom  relative energy (eV)
A       compact  3.5                  0.0
B       round    3.7                  0.1
C       compact  3.5                  0.1
D       compact  3.7                  0.2
E       round    2.8                  0.2

Isomer A (Å):
P (-2.08, 0.65, 2.99); P (-1.46, 0.92, 0.89); In (-1.29, 3.42, 2.04); In (-1.78, -1.91, 1.43); P (0.92, -1.30, 2.21); In (-0.70, -1.33, 4.50); P (1.08, 2.18, 2.69); P (-0.38, 1.49, 4.20); In (2.50, -1.27, 0.06); In (-2.88, 2.83, 4.71); P (0.67, 0.63, 1.21); In (2.29, 0.10, 4.31)

Neighbours:
In: 3 with 2 P, 3 with 3 P
P: 2 with 3 In and 2 P, 2 with 2 In and 2 P, 1 with 4 In and 1 P, 1 with 1 In and 3 P

Isomer B (Å):
atom,x,y,z
In,-2.925,2.421,3.330
In,-1.182,-1.155,1.291
P,-1.032,2.324,1.161
In,1.587,2.997,3.366
P,1.038,0.183,-0.251
P,-0.602,1.154,2.937
P,0.718,3.546,0.694
In,1.588,2.192,-2.060
P,-0.975,1.005,-0.578
In,-1.365,3.800,-1.340
P,2.193,1.918,0.617
In,1.805,-0.232,2.492

Neighbours:
In: 4 with 3 P, 2 with 2 P
P: 2 with 3 In and 2 P, 2 with 2 In and 2 P, 1 with 2 In and 3 P, 1 with 4 In and 1 P

Isomer C (Å):
atom,x,y,z
In,0.625,-2.781,-0.743
In,2.725,0.291,3.012
In,-2.676,0.180,2.340
P,-0.081,-0.340,3.426
In,-1.840,-4.435,2.618
P,0.005,-2.303,2.498
In,-2.209,-2.883,-1.600
P,1.599,-0.307,0.370
P,-1.686,-2.209,1.065
In,-1.174,0.001,-0.592
P,0.199,0.881,1.624
P,1.922,-2.200,1.485

Neighbours:
In: 2 with 3 P, 2 with 2 P, 1 with 4 P, 1 with 1 P
P: 3 with 2 In and 2 P, 1 with 1 In and 3 P, 1 with 3 In and 2 P, 1 with 5 In and 1 P


**(NaH)3 clusters (machine-learned potential, ±0.05 eV)**

| isomer | shape | neighbours per atom | relative energy (eV) |
| --- | --- | --- | --- |
| A | flat | 2.0 | 0.0 |
| B | flat | 2.0 | 1.0 |

Isomer A (Å):
atom,x,y,z
Na,-1.161,-1.365,-3.875
Na,-2.748,0.905,-1.899
H,-1.023,1.536,-0.975
H,-2.963,-0.532,-3.353
Na,0.627,0.536,-1.675
H,0.694,-0.924,-3.116

Neighbours:
H: 3 with 2 Na
Na: 3 with 2 H

Isomer B (Å):
H 3.005 0.503 -1.917
Na 0.986 0.513 -1.017
Na -0.801 -2.210 1.259
H -0.127 -0.954 0.036
H 0.693 2.643 -1.498
Na 2.580 2.485 -2.319

Neighbours:
H: 3 with 2 Na
Na: 1 with 3 H, 1 with 1 H, 1 with 2 H